**Calculated bonds broken and formed (isolated molecules, 298.15 K, bond dissociation enthalpies in kJ/mol, ±2 kJ/mol)**

CN(C)C1CCCCC1CN + ammonia (N) → NCC1CCCCC1N + dimethylamine (CNC): ΔH 20 kJ/mol
  broken: C-N in CN(C)C1CCCCC1CN 327, N-H in ammonia (N) 449
  formed: C-N in NCC1CCCCC1N 363, N-H in dimethylamine (CNC) 393

CN(CCN)C(=O)CC(F)(F)F + water (O) → CN(CCO)C(=O)CC(F)(F)F + ammonia (N): ΔH 10 kJ/mol
  broken: C-N in CN(CCN)C(=O)CC(F)(F)F 366, O-H in water (O) 496
  formed: C-O in CN(CCO)C(=O)CC(F)(F)F 403, N-H in ammonia (N) 449

Cc1ncc(C(=O)O)cn1 + bromine (BrBr) → Cc1ncc(Br)cn1 + O=C(O)Br: ΔH 8 kJ/mol
  broken: C-C in Cc1ncc(C(=O)O)cn1 449, Br-Br in bromine (BrBr) 192
  formed: C-Br in Cc1ncc(Br)cn1 345, C-Br in O=C(O)Br 288

COC(=S)CCC#N + chloromethane (CCl) → COC(C)=S + N#CCCCl: ΔH -3 kJ/mol
  broken: C-C in COC(=S)CCC#N 378, C-Cl in chloromethane (CCl) 350
  formed: C-C in COC(C)=S 379, C-Cl in N#CCCCl 352

C=Cc1cnc(C(=O)O)nc1 + hydrogen ([H][H]) → C=Cc1cnc(C=O)nc1 + water (O): ΔH 15 kJ/mol
  broken: C-O in C=Cc1cnc(C(=O)O)nc1 459, H-H in hydrogen ([H][H]) 435
  formed: C-H in C=Cc1cnc(C=O)nc1 383, O-H in water (O) 496

COC(=O)CC(=O)OC(=O)C[SiH3] + methane (C) → COC(=O)CC(=O)OC(C)=O + C[SiH3]: ΔH 4 kJ/mol
  broken: C-C in COC(=O)CC(=O)OC(=O)C[SiH3] 380, C-H in methane (C) 438
  formed: C-C in COC(=O)CC(=O)OC(C)=O 389, C-H in C[SiH3] 425

CC(=O)OCC(C)(C)C(C)C + hydrogen sulfide (S) → methanethiol (CS) + CCC(C)(C)COC(C)=O: ΔH 17 kJ/mol
  broken: C-C in CC(=O)OCC(C)(C)C(C)C 363, S-H in hydrogen sulfide (S) 380
  formed: C-S in methanethiol (CS) 311, C-H in CCC(C)(C)COC(C)=O 415

C#Cc1cccc(OCOC)c1 + methane (C) → dimethyl ether (COC) + C#Cc1cccc(OC)c1: ΔH 54 kJ/mol
  broken: O-C in C#Cc1cccc(OCOC)c1 374, C-H in methane (C) 438
  formed: O-C in dimethyl ether (COC) 349, C-H in C#Cc1cccc(OC)c1 409